Bond lengths and angles of C=C(C)C/C(C#N)=N\O, computed (gas phase, atoms numbered as in the SMILES, hydrogens last):

bond,length (Å)
C1=C2,1.333
C2-C3,1.498
C2-C4,1.510
C4-C5,1.504
C5-C6,1.439
C6#N7,1.157
C5=N8,1.284
N8-O9,1.387

angle,value (degrees)
C1-C2-C3,123.1
C1-C2-C4,120.8
C3-C2-C4,116.2
C2-C4-C5,110.8
C4-C5-C6,117.8
C4-C5-N8,127.7
C6-C5-N8,114.4
C5-C6-N7,176.0
C5-N8-O9,111.4